## Isomers, computed (isolated molecules, 298.15 K)

### C12H11NS (±0.01 eV)

| isomer | enthalpy above the lowest of these (eV) |
| --- | --- |
| c1csc([C@@H]2C[C@H]2c2ccncc2)c1 | 0.018 |
| c1csc([C@@H]2C[C@@H]2c2ccncc2)c1 | 0.000 |

### C8H12O2 (±0.009 eV)

| isomer | enthalpy above the lowest of these (eV) |
| --- | --- |
| C=C[C@@H]1C[C@H](O)CCC1=O | 0.028 |
| C=C[C@@H]1C[C@@H](O)CCC1=O | 0.000 |

### C4H6N2O2 (±0.016 eV)

| isomer | enthalpy above the lowest of these (eV) |
| --- | --- |
| CCOc1cnon1 | 1.514 |
| Cc1nonc1CO | 1.134 |
| ONCc1cocn1 | 0.977 |
| COCc1ncno1 | 0.676 |
| CCOc1nnco1 | 0.000 |

### C4H6O2S (±0.007 eV)

| isomer | enthalpy above the lowest of these (eV) |
| --- | --- |
| O=C(S)/C=C\CO | 0.042 |
| O=C(S)/C=C/CO | 0.000 |